**Acidities (calculated, gas phase, 298.15 K, from a machine-learned potential, ±2 kJ/mol)**

C#CCNC(=O)NC:

| ion formed | atom | deprotonation enthalpy (kJ/mol) |
| --- | --- | --- |
| C#CC[N-]C(=O)NC | N | 1488.2 |
| C#CCNC(=O)[N-]C | N | 1496.3 |
| [C-]#CCNC(=O)NC | C | 1528.1 |

C#CCNC(=O)NCBr:

| ion formed | atom | deprotonation enthalpy (kJ/mol) |
| --- | --- | --- |
| C#CC[N-]C(=O)NCBr | N | 1434.2 |
| [C-]#CCNC(=O)NCBr | C | 1505.2 |